**Reaction enthalpies from bond strengths, computed (gas phase, 298.15 K, bond dissociation enthalpies in kJ/mol, machine-learned potential, ±2 kJ/mol)**

CC(=O)CSCc1ccccc1 + ClCl → CC(=O)CSC(Cl)c1ccccc1 + Cl
Broken: C-H in CC(=O)CSCc1ccccc1 358.2, Cl-Cl in ClCl 242.0
Formed: C-Cl in CC(=O)CSC(Cl)c1ccccc1 281.4, H-Cl in Cl 431.1
ΔH = 600.2 - 712.5 = -112.3 kJ/mol